Proton affinities (computed, isolated molecules, 298.15 K, ±0.02 eV):

c1cnc2oncc2c1

ion formed,atom,proton affinity (eV)
c1c[nH+]c2oncc2c1,N,9.174
c1cnc2o[nH+]cc2c1,N,8.779

c1cnc2onnc2n1

ion formed,atom,proton affinity (eV)
c1c[nH+]c2nnoc2n1,N,8.362
c1cnc2on[nH+]c2n1,N,8.035
c1cnc2o[nH+]nc2n1,N,7.734

c1cnc2sccc2n1

ion formed,atom,proton affinity (eV)
c1c[nH+]c2ccsc2n1,N,9.318
c1c[nH+]c2sccc2n1,N,9.165